Conformers (calculated, isolated molecules, atoms numbered as in the SMILES, hydrogens last, ±0.1 kcal/mol)

CP(C)c1ccnc(Br)c1:

conformer: shape | ΔE (kcal/mol)
1: C1-P2-C4-C5 67° | 0.00
2: C1-P2-C4-C5 130° | 0.66
3: C1-P2-C4-C5 51° | 0.79

COC/C=C/C(=O)CC#N:

1: C1-O2-C3-C4 -177°; O2-C3-C4-C5 3°; C4-C5-C6-O7 3°; C5-C6-C8-C9 44° | 0.00
2: C1-O2-C3-C4 -180°; O2-C3-C4-C5 -1°; C4-C5-C6-O7 -177°; C5-C6-C8-C9 61° | 0.13
3: C1-O2-C3-C4 -83°; O2-C3-C4-C5 -6°; C4-C5-C6-O7 6°; C5-C6-C8-C9 45° | 0.44
4: C1-O2-C3-C4 83°; O2-C3-C4-C5 7°; C4-C5-C6-O7 -177°; C5-C6-C8-C9 61° | 0.74
5: C1-O2-C3-C4 176°; O2-C3-C4-C5 130°; C4-C5-C6-O7 175°; C5-C6-C8-C9 -63° | 0.98